Computed forces (±0.009 eV/Å), one bond to hydrogen stretched or pressed. Atoms in the order of the SMILES, hydrogens last

molecule	bond	relaxed length (Å)	length (Å)	force on H, away from its neighbour (eV/Å)	energy above the relaxed shape (eV)
C#CC[C@@H]1CC[C@H](Cl)CC1	C6–H18	1.10	0.97	6.22	0.36
Fc1ccc(C(=S)COC(F)(F)F)cc1	C15–H21	1.07	1.19	-2.85	0.17
O=C(/C=C/[C@H](O)CF)C1CCC1	C12–H24	1.09	1.31	-3.96	0.53
NC(=O)C/C(CCO)=N\O	N1–H11	1.00	1.10	-3.41	0.19